**Calculated conformers (isolated molecules, atoms numbered as in the SMILES, hydrogens last, ±0.4 kJ/mol)**

Cc1nnc(C(F)(F)[C@@H](C)[C@H]2Cc3ccnnc3C2)cc1O:

conformer: shape, energy above the lowest (kJ/mol)
1: N4-C5-C6-F7 53°; C5-C6-C9-C10 -62°; C6-C9-C11-C12 56°; C20-C21-O22-H38 0°, 0.00
2: N4-C5-C6-F7 169°; C5-C6-C9-C10 59°; C6-C9-C11-C12 64°; C20-C21-O22-H38 0°, 0.42
3: N4-C5-C6-F7 76°; C5-C6-C9-C10 171°; C6-C9-C11-C12 67°; C20-C21-O22-H38 1°, 1.42
4: N4-C5-C6-F7 73°; C5-C6-C9-C10 178°; C6-C9-C11-C12 169°; C20-C21-O22-H38 -1°, 1.97
5: N4-C5-C6-F7 -170°; C5-C6-C9-C10 171°; C6-C9-C11-C12 66°; C20-C21-O22-H38 179°, 2.30

CN(/C=C/N)CC1CCC1:

1: C1-N2-C3-C4 5°; C3-C4-N5-H16 136°; C1-N2-C6-C7 69°; N2-C6-C7-C8 -74°, 0.00
2: C1-N2-C3-C4 -3°; C3-C4-N5-H16 131°; C1-N2-C6-C7 -66°; N2-C6-C7-C8 -71°, 0.11
3: C1-N2-C3-C4 3°; C3-C4-N5-H16 -10°; C1-N2-C6-C7 69°; N2-C6-C7-C8 179°, 0.31
4: C1-N2-C3-C4 145°; C3-C4-N5-H16 -9°; C1-N2-C6-C7 -65°; N2-C6-C7-C8 -175°, 5.99
5: C1-N2-C3-C4 5°; C3-C4-N5-H16 -133°; C1-N2-C6-C7 -98°; N2-C6-C7-C8 45°, 6.95

O=C(CO)Cc1cccs1:

1: O1-C2-C3-O4 4°; C2-C3-O4-H13 -4°; O1-C2-C5-C6 -99°; C2-C5-C6-C7 61°; hydrogen bond O4-H···O1 2.04 Å, 0.00
2: O1-C2-C3-O4 -1°; C2-C3-O4-H13 2°; O1-C2-C5-C6 107°; C2-C5-C6-C7 -65°; hydrogen bond O4-H···O1 2.03 Å, 0.06
3: O1-C2-C3-O4 1°; C2-C3-O4-H13 0°; O1-C2-C5-C6 121°; C2-C5-C6-C7 -72°; hydrogen bond O4-H···O1 2.02 Å, 0.19
4: O1-C2-C3-O4 -2°; C2-C3-O4-H13 4°; O1-C2-C5-C6 -46°; C2-C5-C6-C7 86°; hydrogen bond O4-H···O1 2.04 Å, 3.88

O=P(O)(O)O[P@@](=O)(O)OCOc1ccccc1:

1: O1-P2-O3-H18 74°; O1-P2-O4-H19 163°; O1-P2-O5-P6 -55°; P2-O5-P6-O7 -55°; O5-P6-O8-H20 -49°; hydrogen bond O3-H···O7 1.99 Å; hydrogen bond O8-H···O1 1.98 Å, 0.00
2: O1-P2-O3-H18 -157°; O1-P2-O4-H19 -4°; O1-P2-O5-P6 174°; P2-O5-P6-O7 -32°; O5-P6-O8-H20 -60°; hydrogen bond O3-H···O7 1.79 Å, 0.70
3: O1-P2-O3-H18 -65°; O1-P2-O4-H19 21°; O1-P2-O5-P6 39°; P2-O5-P6-O7 176°; O5-P6-O8-H20 40°; hydrogen bond O8-H···O1 1.87 Å, 1.02
4: O1-P2-O3-H18 9°; O1-P2-O4-H19 -82°; O1-P2-O5-P6 81°; P2-O5-P6-O7 26°; O5-P6-O8-H20 175°; hydrogen bond O4-H···O7 1.86 Å, 3.58

ON[C@@H]1S[C@@]2(O)N[C@H](C(F)F)[C@@H]2[C@@H]1OCCS:

1: H18-O1-N2-C3 -120°; O1-N2-C3-S4 -164°; S4-C5-O6-H21 -37°; N7-C8-C9-F10 -176°; C12-C13-O14-C15 132°, 0.00
2: H18-O1-N2-C3 92°; O1-N2-C3-S4 56°; S4-C5-O6-H21 -27°; N7-C8-C9-F10 -179°; C12-C13-O14-C15 99°; hydrogen bond O1-H···O14 2.05 Å; hydrogen bond O6-H···O1 1.91 Å, 7.85
3: H18-O1-N2-C3 126°; O1-N2-C3-S4 -172°; S4-C5-O6-H21 -48°; N7-C8-C9-F10 68°; C12-C13-O14-C15 149°; hydrogen bond O6-H···O14 2.13 Å, 12.86
4: H18-O1-N2-C3 -121°; O1-N2-C3-S4 -57°; S4-C5-O6-H21 -39°; N7-C8-C9-F10 67°; C12-C13-O14-C15 152°, 13.74
5: H18-O1-N2-C3 61°; O1-N2-C3-S4 68°; S4-C5-O6-H21 -19°; N7-C8-C9-F10 -178°; C12-C13-O14-C15 105°; hydrogen bond O1-H···O14 1.81 Å; hydrogen bond O6-H···O1 1.97 Å, 21.61

ON[C@@H]1S[C@@]2(O)N[C@H](C(F)F)[C@H]2[C@H]1OCCS:

1: H18-O1-N2-C3 125°; O1-N2-C3-S4 58°; S4-C5-O6-H21 154°; N7-C8-C9-F10 64°; C12-C13-O14-C15 -94°, 0.00
2: H18-O1-N2-C3 126°; O1-N2-C3-S4 174°; S4-C5-O6-H21 162°; N7-C8-C9-F10 64°; C12-C13-O14-C15 -160°, 9.90
3: H18-O1-N2-C3 -115°; O1-N2-C3-S4 75°; S4-C5-O6-H21 -179°; N7-C8-C9-F10 62°; C12-C13-O14-C15 -78°, 10.35
4: H18-O1-N2-C3 121°; O1-N2-C3-S4 -76°; S4-C5-O6-H21 153°; N7-C8-C9-F10 64°; C12-C13-O14-C15 -94°, 11.23
5: H18-O1-N2-C3 -130°; O1-N2-C3-S4 -168°; S4-C5-O6-H21 -51°; N7-C8-C9-F10 -53°; C12-C13-O14-C15 -164°, 12.21